Enthalpies of isomers, calculated (isolated molecules, 298.15 K):

**C10H10O5 (±1 kJ/mol)**

isomer	enthalpy above the lowest of these (kJ/mol)
O=C(O)C[C@H]1COC(=O)[C@H]1c1ccco1	0
O=C(O)C[C@H]1COC(=O)[C@@H]1c1ccco1	1

**C11H18FNSi (±3 kJ/mol)**

isomer	enthalpy above the lowest of these (kJ/mol)
C[Si](C)(C)C[C@H](N)c1ccc(F)cc1	0
C[Si](C)(C)[C@H](N)Cc1ccc(F)cc1	16

**C9H19NO3S (±1 kJ/mol)**

isomer	enthalpy above the lowest of these (kJ/mol)
CC(C)([C@H]1CCCC[C@H]1O)S(N)(=O)=O	0
CC(C)([C@H]1CCCC[C@@H]1O)S(N)(=O)=O	4